**Reaction thermochemistry (computed, gas phase, 298.15 K, ±0.5 kcal/mol)**

reaction	type	reaction enthalpy (kcal/mol)	Gibbs energy of reaction (kcal/mol)
N#CCC(N)CS + methane (C) → CC(N)CC#N + methanethiol (CS)	exchange of groups with methane	3.5	1.3
N#CCC(N)CS + chlorine (ClCl) → N#CC(Cl)C(N)CS + hydrogen chloride (Cl)	chlorination of a saturated carbon	-23.8	-23.3